Geometry (calculated, isolated molecules, Å, at the energy minimum)

C=C(CO/C=C\C=O)c1ccc(OC)cc1, C13H14O3

Rotational constants (GHz): 0.624, 0.352, 0.257

30
C13H14O3
C -1.8320 1.1566 2.5839
C -0.9888 0.3390 1.9394
C -0.9150 -1.1027 2.3622
O -1.0135 -2.0068 1.2585
C -2.1983 -1.9793 0.6178
C -2.3648 -2.4978 -0.6084
C -1.2644 -3.0532 -1.3901
O -1.4077 -3.5352 -2.4967
C -0.1053 0.7808 0.8423
C 1.0612 0.0884 0.5266
C 1.9088 0.5078 -0.4969
C 1.5832 1.6396 -1.2365
O 2.3278 2.1334 -2.2565
C 3.5041 1.4224 -2.5945
C 0.4067 2.3369 -0.9482
C -0.4210 1.9083 0.0696
H -2.4845 0.7778 3.3581
H -1.8736 2.2158 2.3766
H 0.0449 -1.3330 2.8202
H -1.7023 -1.3190 3.0874
H -3.0201 -1.5259 1.1629
H -3.3498 -2.4948 -1.0498
H -0.2691 -3.0038 -0.9228
H 1.3313 -0.8006 1.0784
H 2.8032 -0.0581 -0.7050
H 4.2017 1.3941 -1.7560
H 3.9526 1.9632 -3.4205
H 3.2706 0.4038 -2.9085
H 0.1563 3.1996 -1.5484
H -1.3422 2.4428 0.2550

O=C(N[C@H]1CO[C@H]2CC[C@H]([C@H](O)C3CCC3)[C@H]12)c1cccnc1, C18H24N2O3

Rotational constants (GHz): 0.348, 0.165, 0.123

47
C18H24N2O3
O -0.3535 -1.7474 -0.0804
C 0.8135 -2.0967 0.0767
N 1.6789 -1.4209 0.8599
C 1.3030 -0.1814 1.5212
C 2.4489 0.3175 2.4568
O 2.7878 1.6526 2.0736
C 1.6020 2.1469 1.4762
C 1.6692 3.3099 0.5166
C 0.4061 3.0656 -0.3663
C -0.0761 1.5905 -0.1235
C -1.4003 1.5750 0.6499
O -1.6683 0.3299 1.2678
C -2.5414 1.9757 -0.2734
C -3.9840 1.9219 0.2731
C -4.4372 1.3853 -1.1023
C -2.9713 0.9839 -1.3809
C 1.1464 1.0163 0.5906
C 1.3380 -3.3155 -0.6088
C 0.6414 -3.8002 -1.7124
C 1.1192 -4.9296 -2.3550
C 2.2704 -5.5384 -1.8647
N 2.9404 -5.1017 -0.7963
C 2.4698 -4.0113 -0.1886
H 2.6560 -1.6456 0.7930
H 0.3959 -0.3597 2.0908
H 3.3504 -0.2909 2.3768
H 2.1139 0.3041 3.4959
H 0.8537 2.3387 2.2586
H 1.6577 4.2863 0.9952
H 2.5825 3.2263 -0.0729
H 0.6326 3.2392 -1.4166
H -0.3862 3.7632 -0.0965
H -0.2424 1.0767 -1.0720
H -1.3486 2.3022 1.4681
H -1.3178 -0.3815 0.7105
H -2.3418 2.9568 -0.7103
H -4.4259 2.8496 0.6313
H -4.0607 1.1551 1.0416
H -5.1867 0.5973 -1.1163
H -4.7574 2.1931 -1.7588
H -2.5815 1.1375 -2.3856
H -2.7811 -0.0440 -1.0725
H 1.9353 0.9165 -0.1660
H -0.2526 -3.2871 -2.0359
H 0.6144 -5.3378 -3.2179
H 2.6710 -6.4210 -2.3456
H 3.0164 -3.7032 0.6950

CSC1=C[C@H]1SC, C5H8S2

Rotational constants (GHz): 3.727, 0.967, 0.831

15
C5H8S2
C 0.6012 -2.4065 -1.7095
S 0.6725 -1.6240 -0.0865
C 0.4159 -0.0082 -0.5440
C 0.2109 0.9409 -1.4126
C 0.2000 1.3595 0.0216
S -1.3484 1.7842 0.8211
C -0.9565 1.2090 2.4849
H 0.7618 -3.4700 -1.5542
H 1.3832 -2.0095 -2.3506
H -0.3754 -2.2445 -2.1574
H 0.0656 1.2659 -2.4242
H 1.0475 1.9045 0.4315
H -0.0776 1.7206 2.8719
H -0.7927 0.1335 2.4893
H -1.8080 1.4444 3.1188

CS(=O)(=O)CO[C@H]1CCN(C(=O)Oc2ccc(Cl)nc2)C1, C12H15ClN2O5S

Rotational constants (GHz): 0.448, 0.143, 0.117

36
C12H15ClN2O5S
C 1.8368 -0.2959 2.7692
S 2.5220 -0.1345 1.1546
O 3.8983 0.2535 1.2516
O 1.6097 0.6455 0.3649
C 2.5179 -1.8252 0.5407
O 1.2609 -2.4126 0.6710
C 0.6104 -2.7847 -0.5494
C -0.6729 -3.4804 -0.1303
C -1.5740 -2.3178 0.2793
N -1.1267 -1.2425 -0.6040
C -1.5898 0.0080 -0.4020
O -2.4234 0.3171 0.4147
O -1.0053 0.8773 -1.2820
C -1.2711 2.2218 -1.0963
C -0.2061 3.0707 -0.8434
C -0.4667 4.4276 -0.7366
C -1.7855 4.8437 -0.8842
Cl -2.1400 6.5365 -0.7516
N -2.8069 4.0439 -1.1214
C -2.5508 2.7371 -1.2274
C 0.0980 -1.5770 -1.3230
H 1.8186 0.7099 3.1825
H 2.4768 -0.9410 3.3645
H 0.8304 -0.6945 2.6827
H 3.2566 -2.3653 1.1343
H 2.8676 -1.7455 -0.4916
H 1.2808 -3.4108 -1.1414
H -1.0894 -4.0026 -0.9911
H -0.5062 -4.1943 0.6713
H -2.6315 -2.5244 0.1318
H -1.4252 -2.0353 1.3216
H 0.7874 2.6641 -0.7230
H 0.3164 5.1435 -0.5427
H -3.3911 2.0849 -1.4153
H 0.7856 -0.7365 -1.3219
H -0.1117 -1.8642 -2.3560